Acidities (computed, isolated molecules, 298.15 K, ±2 kJ/mol)

CC(C)C(N)(O)CCCO:

ion formed	atom	deprotonation enthalpy (kJ/mol)
CC(C)C(N)([O-])CCCO	O	1470.6
CC(C)C(N)(O)CCC[O-]	O	1519.0
CC(C)C([NH-])(O)CCCO	N	1563.2

CP(C)C1C(=O)NC1c1ccc(C#N)cc1:

ion formed	atom	deprotonation enthalpy (kJ/mol)
CP(C)C1C(=O)[N-]C1c1ccc(C#N)cc1	N	1424.6
CP(C)[C-]1C(=O)NC1c1ccc(C#N)cc1	C	1467.2